**Calculated hydrolysis of the C(=O)-O bond with O by substituent (gas phase, 298.15 K, from a machine-learned potential, ±2 kJ/mol)**

substituent: molecule | product | reaction enthalpy (kJ/mol)
H: CCC(C)OC(C)=O | CC(=O)O + CCC(C)O | 18.6
hydroxymethyl: CCC(CCO)OC(C)=O | CC(=O)O + CCC(O)CCO | 25.6
4-pyridyl: CCC(Cc1ccncc1)OC(C)=O | CC(=O)O + CCC(O)Cc1ccncc1 | 15.3
vinyl: C=CCC(CC)OC(C)=O | C=CCC(O)CC + CC(=O)O | 12.9
propargyl: C#CCCC(CC)OC(C)=O | C#CCCC(O)CC + CC(=O)O | 14.6
aminomethyl: CCC(CCN)OC(C)=O | CC(=O)O + CCC(O)CCN | 8.2
4-(trifluoromethyl)phenyl: CCC(Cc1ccc(C(F)(F)F)cc1)OC(C)=O | CC(=O)O + CCC(O)Cc1ccc(C(F)(F)F)cc1 | 15.7
methoxy: CCC(COC)OC(C)=O | CC(=O)O + CCC(O)COC | 6.7